**Deprotonation enthalpies, calculated (gas phase, 298.15 K, from a machine-learned potential, ±2 kJ/mol)**

**CS(=O)C(Br)CO**

ion formed: atom, deprotonation enthalpy (kJ/mol)
- CS(=O)C(Br)C[O-]: O, 1489
- CS(=O)[C-](Br)CO: C, 1496
- [CH2-]S(=O)C(Br)CO: C, 1508

**CCCC(=O)N(C)CC**

- CC[CH-]C(=O)N(C)CC: C, 1567

**CC(=O)Oc1ccnc(C2CC2)c1**

- [CH2-]C(=O)Oc1ccnc(C2CC2)c1: C, 1489